Calculated reaction energies (gas phase, 298.15 K, ±1 kcal/mol)

reaction: type; heat of reaction (kcal/mol)
O=C(OC(F)B(O)O)N(O)CSc1ccc(Cl)cc1 + ClCl (chlorine) → O=C(OC(F)B(O)O)N(O)C(Cl)Sc1ccc(Cl)cc1 + Cl (hydrogen chloride): chlorination of a saturated carbon; -22.8
O=C(OC(F)B(O)O)N(O)CSc1ccc(Cl)cc1 + OO (hydrogen peroxide) → O=C(OC(F)B(O)O)N(O)CS(=O)c1ccc(Cl)cc1 + O (water): oxidation of the sulfur atom with hydrogen peroxide; -46.5
O=C(OC1(C(=O)Nc2csnn2)CCCCCC1)c1ccccc1 + ClCl (chlorine) → O=C(OC1(C(=O)Nc2csnn2)CCCCC(Cl)C1)c1ccccc1 + Cl (hydrogen chloride): chlorination of a saturated carbon; -31.3
O=C(OC1(C(=O)Nc2csnn2)CCCCCC1)c1ccccc1 + ClCl (chlorine) → O=C(OC1(C(=O)Nc2csnn2)CCCCCC1)c1cccc(Cl)c1 + Cl (hydrogen chloride): chlorination of the aromatic ring; -28.4
O=C(OC1(Cl)CCCC1)c1nnnc2nnsc12 + O (water) → O=C(O)c1nnnc2nnsc12 + OC1(Cl)CCCC1: hydrolysis of the C(=O)-O bond; -2.6
O=C(OC1(Cl)CCCC1)c1nnnc2nnsc12 + ClCl (chlorine) → O=C(OC1(Cl)CCCC1Cl)c1nnnc2nnsc12 + Cl (hydrogen chloride): chlorination of a saturated carbon; -29.5